## Conformers (computed, gas phase, atoms numbered as in the SMILES, hydrogens last, ±0.1 kcal/mol)

### CC(=O)O[C@@H](F)CN

conformer	shape	relative energy (kcal/mol)
1	C1-C2-O4-C5 -178°; C2-O4-C5-F6 81°; O4-C5-C7-N8 -59°; C5-C7-N8-H15 -58°	0.00
2	C1-C2-O4-C5 -179°; C2-O4-C5-F6 83°; O4-C5-C7-N8 65°; C5-C7-N8-H15 168°	0.34
3	C1-C2-O4-C5 -178°; C2-O4-C5-F6 82°; O4-C5-C7-N8 180°; C5-C7-N8-H15 -174°	0.43
4	C1-C2-O4-C5 -176°; C2-O4-C5-F6 150°; O4-C5-C7-N8 -177°; C5-C7-N8-H15 -63°	1.23
5	C1-C2-O4-C5 -176°; C2-O4-C5-F6 150°; O4-C5-C7-N8 -57°; C5-C7-N8-H15 -59°	1.23

### CCO[C@@H]1C[C@@H](C)C[C@@H]1Oc1ccc2nncnc2c1

conformer	shape	relative energy (kcal/mol)
1	C1-C2-O3-C4 174°; C2-O3-C4-C5 -178°; C8-C9-O10-C11 81°; C9-O10-C11-C12 178°	0.00
2	C1-C2-O3-C4 -173°; C2-O3-C4-C5 -158°; C8-C9-O10-C11 165°; C9-O10-C11-C12 156°	0.14
3	C1-C2-O3-C4 -173°; C2-O3-C4-C5 -157°; C8-C9-O10-C11 163°; C9-O10-C11-C12 161°	0.15
4	C1-C2-O3-C4 -175°; C2-O3-C4-C5 -66°; C8-C9-O10-C11 159°; C9-O10-C11-C12 4°	1.74
5	C1-C2-O3-C4 -177°; C2-O3-C4-C5 -67°; C8-C9-O10-C11 154°; C9-O10-C11-C12 14°	1.78

### CCO[C@@H]1C[C@@H](C)C[C@H]1Oc1ccc2nncnc2c1

conformer	shape	relative energy (kcal/mol)
1	C1-C2-O3-C4 -175°; C2-O3-C4-C5 -83°; C8-C9-O10-C11 -171°; C9-O10-C11-C12 177°	0.00
2	C1-C2-O3-C4 -80°; C2-O3-C4-C5 -81°; C8-C9-O10-C11 -170°; C9-O10-C11-C12 178°	0.82
3	C1-C2-O3-C4 178°; C2-O3-C4-C5 -169°; C8-C9-O10-C11 -75°; C9-O10-C11-C12 179°	1.81
4	C1-C2-O3-C4 -180°; C2-O3-C4-C5 -82°; C8-C9-O10-C11 -171°; C9-O10-C11-C12 -3°	2.33

### CCO[C@@H]1C[C@H](C)C[C@@H]1Oc1ccc2nncnc2c1

conformer	shape	relative energy (kcal/mol)
1	C1-C2-O3-C4 -174°; C2-O3-C4-C5 -76°; C8-C9-O10-C11 171°; C9-O10-C11-C12 179°	0.00
2	C1-C2-O3-C4 -174°; C2-O3-C4-C5 -67°; C8-C9-O10-C11 156°; C9-O10-C11-C12 -174°	0.15
3	C1-C2-O3-C4 180°; C2-O3-C4-C5 -153°; C8-C9-O10-C11 77°; C9-O10-C11-C12 -178°	0.37
4	C1-C2-O3-C4 174°; C2-O3-C4-C5 -157°; C8-C9-O10-C11 77°; C9-O10-C11-C12 -180°	0.41
5	C1-C2-O3-C4 -81°; C2-O3-C4-C5 -93°; C8-C9-O10-C11 174°; C9-O10-C11-C12 174°	0.77

### CCO[C@@H]1C[C@H](C)C[C@H]1Oc1ccc2nncnc2c1

conformer	shape	relative energy (kcal/mol)
1	C1-C2-O3-C4 -174°; C2-O3-C4-C5 -72°; C8-C9-O10-C11 -173°; C9-O10-C11-C12 177°	0.00
2	C1-C2-O3-C4 -77°; C2-O3-C4-C5 -72°; C8-C9-O10-C11 -175°; C9-O10-C11-C12 179°	0.88
3	C1-C2-O3-C4 178°; C2-O3-C4-C5 -171°; C8-C9-O10-C11 -78°; C9-O10-C11-C12 -177°	1.21
4	C1-C2-O3-C4 179°; C2-O3-C4-C5 -165°; C8-C9-O10-C11 -80°; C9-O10-C11-C12 -180°	2.14

### C=Cc1nc(C2CC2)co1

conformer	shape	relative energy (kcal/mol)
1	C1-C2-C3-N4 180°; N4-C5-C6-C7 -148°	0.00
2	C1-C2-C3-N4 180°; N4-C5-C6-C7 108°	0.44
3	C1-C2-C3-N4 0°; N4-C5-C6-C7 -151°	0.47
4	C1-C2-C3-N4 0°; N4-C5-C6-C7 107°	0.95